# Calculated electron affinities of radicals (isolated molecules, 298.15 K, ±0.02 eV)

{"radical": "CC(C[NH])C(C)(C)C", "anion": "CC(C[NH-])C(C)(C)C", "electron_affinity_ev": 0.848}
{"radical": "CC(C[NH])C1CO1", "anion": "CC(C[NH-])C1CO1", "electron_affinity_ev": 0.942}
{"radical": "CC(C[NH])CC#N", "anion": "CC(C[NH-])CC#N", "electron_affinity_ev": 1.298}
{"radical": "C[C](CN)C(N)=O", "anion": "C[C-](CN)C(N)=O", "electron_affinity_ev": 1.338}
{"radical": "CC(C[NH])CCC#N", "anion": "CC(C[NH-])CCC#N", "electron_affinity_ev": 1.340}
{"radical": "CC(CN)C[CH]C#N", "anion": "CC(CN)C[CH-]C#N", "electron_affinity_ev": 1.459}
{"radical": "CC([CH]C#N)CN", "anion": "CC([CH-]C#N)CN", "electron_affinity_ev": 1.569}
{"radical": "CC([CH]C(N)=O)CN", "anion": "CC([CH-]C(N)=O)CN", "electron_affinity_ev": 1.627}
{"radical": "CC([CH]C(=O)O)CN", "anion": "CC([CH-]C(=O)O)CN", "electron_affinity_ev": 1.873}
{"radical": "CC(CN)B([O])O", "anion": "CC(CN)B([O-])O", "electron_affinity_ev": 2.643}
{"radical": "CC(CN)CC([NH])=O", "anion": "CC(CN)CC([NH-])=O", "electron_affinity_ev": 2.998}
{"radical": "CC(CN)C([NH])=O", "anion": "CC(CN)C([NH-])=O", "electron_affinity_ev": 3.001}
{"radical": "CC(CN)CC([O])=O", "anion": "CC(CN)CC(=O)[O-]", "electron_affinity_ev": 3.505}